**Tautomeric equilibria, computed (isolated molecules, 298.15 K, ±0.4 kcal/mol)**

tautomer A: tautomer B, ΔH (A to B) (kcal/mol), ΔG (A to B) (kcal/mol)
Nc1ncc(F)s1: N=c1[nH]cc(F)s1, 8.9, 8.4
Nc1nccc(NO)n1: N=c1nccc(NO)[nH]1, 21.0, 20.8
Nc1nccc(NO)n1: N=c1nc(NO)cc[nH]1, 14.2, 14.4
Nc1nccc(NO)n1: Nc1nc(=NO)cc[nH]1, 9.3, 9.3
Nc1nccc(NO)n1: N=c1[nH]ccc(=NO)[nH]1, 8.2, 7.9
Nc1ncccc1NO: N=c1[nH]cccc1NO, 12.7, 12.7
Nc1nccnc1Cl: N=c1[nH]ccnc1Cl, 14.5, 14.5